Reaction enthalpies from bond strengths, calculated (gas phase, 298.15 K, bond dissociation enthalpies in kJ/mol, machine-learned potential, ±2 kJ/mol)

C#Cc1nccc(S(C)(=O)=O)n1 + C -> CC#Cc1nccc(S(C)(=O)=O)n1 + [H][H]: ΔH 29 kJ/mol
  broken: C-H in C#Cc1nccc(S(C)(=O)=O)n1 562, C-H in C 438
  formed: C-C in CC#Cc1nccc(S(C)(=O)=O)n1 536, H-H in [H][H] 435

NC(=O)NC(F)(F)F + N -> NNC(N)=O + FC(F)F: ΔH 127 kJ/mol
  broken: N-C in NC(=O)NC(F)(F)F 428, N-H in N 449
  formed: N-N in NNC(N)=O 304, C-H in FC(F)F 446